Calculated positions (Å), a molecule relaxed and distorted. Atoms in the order of the SMILES, hydrogens last

N#CCNC(N)=S:

1.04 eV higher:
N1: at (-2.07, -0.55, -2.91)
C2: at (-1.59, -0.09, -1.98)
C3: at (-1.15, 0.54, -0.61)
N4: at (0.05, -0.22, -0.19)
C5: at (0.73, 0.13, 1.01)
N6: at (1.76, -0.64, 1.26)
S7: at (0.07, 1.20, 2.04)
H8: at (-1.85, 0.55, 0.05)
H9: at (-0.90, 1.61, -0.88)
H10: at (0.53, -0.71, -0.84)
H11: at (2.16, -0.42, 2.22)
H12: at (1.88, -1.55, 0.77)

Relaxed:
N1: at (-2.01, -0.54, -2.84)
C2: at (-1.61, -0.06, -1.86)
C3: at (-1.08, 0.56, -0.64)
N4: at (0.06, -0.20, -0.19)
C5: at (0.68, 0.11, 0.98)
N6: at (1.82, -0.60, 1.21)
S7: at (0.11, 1.27, 2.02)
H8: at (-1.85, 0.55, 0.13)
H9: at (-0.83, 1.60, -0.84)
H10: at (0.59, -0.70, -0.89)
H11: at (2.20, -0.49, 2.13)
H12: at (1.92, -1.51, 0.79)